## Electron affinities of radicals, calculated (isolated molecules, 298.15 K, ±2 kJ/mol)

radical: anion | electron affinity (kJ/mol)
C=CC1=CC(Cl)=N[N]1: C=Cc1cc(Cl)n[n-]1 | 303
C=Cc1cc([N]C(C)=O)n[nH]1: C=Cc1cc([N-]C(C)=O)n[nH]1 | 255
[CH2]C(=O)Nc1cc(C=C)[nH]n1: C=Cc1cc(NC([CH2-])=O)n[nH]1 | 175
C=CC1=CC(NC(C)=O)=N[N]1: C=Cc1cc(NC(C)=O)n[n-]1 | 276
C=Cc1cc([O])[nH]n1: C=Cc1cc([O-])[nH]n1 | 225
C=CC1=N[N]C(O)=C1: C=Cc1cc(O)[n-]n1 | 256
[CH2]C(=O)Oc1cc(C=C)n[nH]1: C=Cc1cc(OC([CH2-])=O)[nH]n1 | 256
C=CC1=N[N]C(OC(C)=O)=C1: C=Cc1cc(OC(C)=O)[n-]n1 | 298
C=CC1=CC(OC)=N[N]1: C=Cc1cc(OC)n[n-]1 | 251
[CH2]S(=O)(=O)c1cc(C=C)n[nH]1: C=Cc1cc(S([CH2-])(=O)=O)[nH]n1 | 265
C=CC1=N[N]C(S(C)(=O)=O)=C1: C=Cc1cc(S(C)(=O)=O)[n-]n1 | 355